Reaction enthalpies from bond strengths (calculated, isolated molecules, 298.15 K, bond dissociation enthalpies in kJ/mol, machine-learned potential, ±2 kJ/mol)

CC(O)C(=O)OCBr + S → O=C(OCBr)C(O)S + C
Broken: C-C in CC(O)C(=O)OCBr 317.4, S-H in S 380.5
Formed: C-S in O=C(OCBr)C(O)S 242.7, C-H in C 438.0
ΔH = 697.9 - 680.7 = 17.2 kJ/mol